Reaction enthalpies from bond strengths, calculated (gas phase, 298.15 K, bond dissociation enthalpies in kcal/mol, ±0.5 kcal/mol)

COc1cc(C)n[nH]1 + CCl -> CCc1cc(OC)[nH]n1 + Cl: ΔH -7.1 kcal/mol
  broken: C-H in COc1cc(C)n[nH]1 91.6, C-Cl in CCl 83.6
  formed: C-C in CCc1cc(OC)[nH]n1 79.3, H-Cl in Cl 103.0

CC(C)CC(=O)NCCl + S -> CC(C)CC(=O)NC(S)Cl + [H][H]: ΔH 14.7 kcal/mol
  broken: C-H in CC(C)CC(=O)NCCl 95.1, S-H in S 90.9
  formed: C-S in CC(C)CC(=O)NC(S)Cl 67.2, H-H in [H][H] 104.1